## Stick-man of single atoms of C and O, C10O9, calculated

Start (Å):
C 1.48 -0.05 0.12
C 0.79 1.35 0.11
C -0.61 1.25 0.11
C -1.53 -0.04 0.11
C -0.84 -1.31 -0.09
C 0.65 -1.34 0.02
O 0.00 -2.92 0.07
O -0.12 -4.35 0.00
O -0.05 -5.86 0.02
C -3.39 -2.76 -0.00
C -2.07 -2.79 0.03
C 1.90 -2.78 0.03
C 3.43 -2.99 0.00
O -2.46 -9.82 -0.01
O -1.69 -8.51 -0.06
O -1.05 -7.30 -0.05
O 1.05 -7.50 -0.06
O 1.80 -8.68 0.00
O 2.36 -9.64 -0.07

Relaxed: C10O, 2 O3 and O2 (oxygen)
Energy released: 649 kcal/mol, ±2%

Relaxed positions (Å):
C (1.48, 0.84, 0.01); C (0.85, 1.93, -0.06); C (-0.49, 2.01, -0.23); C (-1.20, 0.97, -0.34); C (-0.69, -0.34, -0.30); C (0.79, -0.40, -0.10); O (1.08, -2.94, -0.10); O (-0.34, -5.42, -0.34); O (-0.46, -6.14, 0.63); C (-2.08, -2.56, -0.52); C (-1.42, -1.51, -0.42); C (1.44, -1.61, -0.04); C (2.42, -2.59, 0.07); O (-1.51, -10.62, 0.62); O (-2.09, -9.82, -0.20); O (-2.01, -8.58, 0.07); O (0.92, -8.71, 0.61); O (1.55, -9.78, 0.87); O (1.37, -10.76, 0.07)

Heated to 2200 K, 1.5 ps at each temperature: C10O2, O3 and 2 O2 (oxygen)

## Stick-man of single atoms of N, N18

Start (Å):
N 0.72 1.15 0.05
N -0.59 1.13 0.06
N -1.20 -0.09 0.03
N -0.73 -1.16 -0.18
N 0.67 -1.10 0.02
N -0.05 -2.57 0.01
N 0.03 -3.97 0.03
N 0.02 -5.30 0.05
N -3.09 -0.09 0.03
N -2.18 -0.94 -0.08
N 1.86 -2.28 -0.07
N 3.08 -1.99 0.06
N -2.31 -8.84 -0.05
N -1.60 -8.05 -0.02
N -0.95 -6.89 0.01
N 0.93 -6.89 0.01
N 1.52 -7.92 0.00
N 2.13 -8.93 0.04

Relaxed: 2 N6 and 3 N2
Energy released: 758 kcal/mol, ±2%

Heated to 2200 K, 1.5 ps at each temperature: 9 N2

## Tree of single atoms of H, O and S, H6S4O2

Start (Å):
H -0.16 0.07 -0.04
H 0.04 1.40 0.04
H 0.02 2.73 -0.01
H 0.04 4.21 0.02
H 0.01 5.70 0.04
H -0.07 7.02 0.04
S -3.04 3.06 0.02
S -1.53 2.54 0.09
S 1.46 2.54 -0.07
S 2.96 2.98 0.05
O -1.97 5.54 0.02
O 2.01 5.50 -0.04

Relaxed: 2 HS2O and 2 H2 (hydrogen)
Energy released: 556 kcal/mol, ±2%